Molecules relaxed and distorted, calculated positions (bohr). Atoms in the order of the SMILES, hydrogens last

# CS(=O)(=O)C/N=C\C(F)F

0.0361 hartree higher:
{"atoms": ["C", "S", "O", "O", "C", "N", "C", "C", "F", "F", "H", "H", "H", "H", "H", "H", "H"],
 "positions": [[3.304, -0.666, -3.253], [2.39, 1.214, -0.708], [4.57, 2.599, 0.141], [0.425, 2.809, -1.656], [1.181, -0.871, 1.606], [-0.902, -2.223, 0.278], [-3.156, -1.462, 0.734], [-4.027, 0.942, 2.014], [-6.593, 1.077, 1.734], [-3.561, 0.652, 4.708], [4.841, -1.836, -2.806], [1.635, -1.563, -3.967], [4.045, 0.735, -4.727], [2.573, -2.028, 1.904], [0.862, 0.479, 3.138], [-4.567, -2.497, -0.29], [-3.286, 2.642, 1.38]]}

Relaxed:
{"atoms": ["C", "S", "O", "O", "C", "N", "C", "C", "F", "F", "H", "H", "H", "H", "H", "H", "H"],
 "positions": [[3.319, -0.599, -3.364], [2.428, 1.355, -0.821], [4.643, 2.449, 0.277], [0.383, 2.939, -1.64], [1.161, -0.801, 1.462], [-0.899, -2.23, 0.372], [-3.145, -1.432, 0.641], [-3.988, 0.911, 2.06], [-6.521, 1.125, 1.81], [-3.478, 0.64, 4.568], [4.828, -1.847, -2.749], [1.675, -1.654, -3.994], [3.984, 0.67, -4.837], [2.685, -2.072, 1.993], [0.692, 0.405, 3.068], [-4.664, -2.499, -0.235], [-3.102, 2.638, 1.385]]}

# C=C[C@@H](O/C=C/C#N)[N+](=O)[O-]

0.0133 hartree higher:
{"atoms": ["C", "C", "C", "O", "C", "C", "C", "N", "N", "O", "O", "H", "H", "H", "H", "H", "H"],
 "positions": [[5.147, -2.469, 0.713], [2.767, -2.844, 0.0], [0.832, -0.814, 0.174], [-0.513, -0.712, -2.075], [-2.145, 1.227, -2.387], [-2.704, 3.034, -0.703], [-4.46, 4.958, -1.389], [-5.88, 6.536, -1.928], [-0.976, -1.483, 2.345], [-2.842, -3.107, 1.852], [-0.492, -0.509, 4.379], [5.77, -0.657, 1.427], [6.526, -3.966, 0.603], [2.102, -4.639, -0.715], [1.621, 1.006, 0.715], [-3.002, 1.169, -4.237], [-1.924, 3.123, 1.181]]}

Relaxed:
{"atoms": ["C", "C", "C", "O", "C", "C", "C", "N", "N", "O", "O", "H", "H", "H", "H", "H", "H"],
 "positions": [[5.147, -2.469, 0.713], [2.767, -2.844, 0.0], [0.832, -0.814, 0.174], [-0.513, -0.712, -2.075], [-2.145, 1.227, -2.387], [-2.704, 3.034, -0.703], [-4.46, 4.958, -1.389], [-5.88, 6.536, -1.928], [-0.976, -1.483, 2.345], [-2.672, -2.959, 1.898], [-0.492, -0.509, 4.379], [5.77, -0.657, 1.427], [6.526, -3.966, 0.603], [2.102, -4.639, -0.715], [1.621, 1.006, 0.715], [-3.002, 1.169, -4.237], [-1.924, 3.123, 1.181]]}